## Computed bonds broken and formed (gas phase, 298.15 K, bond dissociation enthalpies in kJ/mol, from a machine-learned potential, ±2 kJ/mol)

c1cc(C2CC2C2CCC2)ccn1 + Cl → ClC1CC1C1CCC1 + c1ccncc1: ΔH 52.7 kJ/mol
  broken: C-C in c1cc(C2CC2C2CCC2)ccn1 474.5, Cl-H in Cl 431.1
  formed: C-Cl in ClC1CC1C1CCC1 384.7, C-H in c1ccncc1 468.2

c1coc(C2CC2)c1 + C → CC1CC1c1ccco1 + [H][H]: ΔH 44.0 kJ/mol
  broken: C-H in c1coc(C2CC2)c1 452.5, C-H in C 438.0
  formed: C-C in CC1CC1c1ccco1 411.1, H-H in [H][H] 435.4

c1csc(C2CC2)c1 + F → Fc1ccc(C2CC2)s1 + [H][H]: ΔH 107.3 kJ/mol
  broken: C-H in c1csc(C2CC2)c1 490.8, F-H in F 570.3
  formed: C-F in Fc1ccc(C2CC2)s1 518.4, H-H in [H][H] 435.4

C#CC1CCC(C(C)=O)CC1 + CCl → C + C#CC1CCC(C(C)=O)CC1Cl: ΔH -26.8 kJ/mol
  broken: H-C in C#CC1CCC(C(C)=O)CC1 418.0, C-Cl in CCl 349.7
  formed: H-C in C 438.0, C-Cl in C#CC1CCC(C(C)=O)CC1Cl 356.5